**Computed dissociation curves (isolated molecules, molecules kept rigid in the shapes that they have in contact, zero with the same shapes far apart, from a machine-learned potential, ±0.4 kJ/mol)**

**N (ammonia) and CC(C)(C)C (neopentane), N···C**

distance (Å): interaction energy (kJ/mol)
3.18: -2
3.38: -5
3.58: -6
3.78: -6
3.98: -5
4.28: -4
4.58: -3
5.08: -1
5.58: -1
6.58: 0
7.58: 0
9.58: 0

**N#CCCC=S and Br (hydrogen bromide), S···Br**

3.39: -12
3.59: -19
3.79: -21
3.99: -20
4.19: -18
4.49: -14
4.79: -10
5.29: -6
5.79: -3
6.79: -1
7.79: 0
9.79: 0

**CC(=C=O)C#N and CC (ethane), C···C**

3.07: -4
3.27: -8
3.47: -9
3.67: -8
3.87: -7
4.17: -5
4.47: -4
4.97: -2
5.47: -1
6.47: -1
7.47: 0
9.47: 0